# Cactus cut from calcium oxide, Ca21O21, heated, 1.5 ps at each temperature, computed

temperature (K): 300, 700, 1100, 1600, 2200
bonds left from before heating: 100%, 100%, 87%, 75%, 71%
pieces: 1, 1, 1, 1, 1
outcome: holds its shape, holds its shape, bends but holds, rearranges, rearranges

---

# Mushroom cut from zinc sulfide, Zn14S14, heated, 1.5 ps at each temperature

| temperature (K) | bonds left from before heating | pieces | outcome |
| --- | --- | --- | --- |
| 300 | 100% | 1 | bends but holds |
| 700 | 87% | 1 | bends but holds |
| 1100 | 84% | 2 | loses a piece |
| 1600 | 74% | 1 | rearranges |
| 2200 | 74% | 2 | loses a piece |

Pieces at the end of 1100 K: Zn13S14 and Zn

Relaxed (Å):
S -3.96 0.89 6.12
Zn -3.45 -0.16 4.22
Zn -2.16 -0.14 7.20
Zn -2.52 2.56 5.69
S -1.23 -1.56 5.66
S -3.27 -1.09 2.28
S -1.38 1.95 3.70
S -1.17 0.56 9.04
S -1.19 4.06 6.67
Zn 0.75 -1.91 6.81
Zn -1.20 -0.50 2.38
Zn -0.03 0.21 4.86
Zn 0.91 2.13 2.97
Zn -0.18 2.34 8.01
Zn 0.31 3.24 5.17
S 2.36 -2.77 5.42
S 1.08 -1.11 8.87
S 1.01 -0.16 2.62
S 1.35 1.42 6.28
S 1.26 3.56 9.39
Zn 3.78 -1.71 6.67
Zn 2.98 -0.70 4.16
Zn 2.59 0.52 8.30
Zn 2.80 3.18 4.11
S 4.75 0.02 7.52
S 2.87 2.42 9.62
S 4.75 3.16 4.96
Zn 4.26 1.00 5.36